## Calculated enthalpies of homolysis (gas phase, 298.15 K, some bonds left out, ±0.02 eV)

### CSc1cccc(C(=O)CBr)c1

{"bond": "C-H", "radicals_formed": "CSc1c[c]cc(C(=O)CBr)c1 + [H]", "enthalpy_of_homolysis_ev": 4.902}
{"bond": "C-H", "radicals_formed": "CSc1[c]ccc(C(=O)CBr)c1 + [H]", "enthalpy_of_homolysis_ev": 4.898}
{"bond": "C-H", "radicals_formed": "CSc1cc[c]c(C(=O)CBr)c1 + [H]", "enthalpy_of_homolysis_ev": 4.888}
{"bond": "C-H", "radicals_formed": "CSc1[c]c(C(=O)CBr)ccc1 + [H]", "enthalpy_of_homolysis_ev": 4.830}
{"bond": "C-C", "radicals_formed": "CSc1c[c]ccc1 + O=[C]CBr", "enthalpy_of_homolysis_ev": 4.226}
{"bond": "C-H", "radicals_formed": "[CH2]Sc1cccc(C(=O)CBr)c1 + [H]", "enthalpy_of_homolysis_ev": 4.105}
{"bond": "C-H", "radicals_formed": "CSc1cccc(C(=O)[CH]Br)c1 + [H]", "enthalpy_of_homolysis_ev": 4.007}
{"bond": "C-S", "radicals_formed": "C[S] + O=C(CBr)c1c[c]ccc1", "enthalpy_of_homolysis_ev": 3.773}
{"bond": "C-C", "radicals_formed": "CSc1cccc([C]=O)c1 + [CH2]Br", "enthalpy_of_homolysis_ev": 3.531}
{"bond": "C-S", "radicals_formed": "[CH3] + O=C(CBr)c1cccc([S])c1", "enthalpy_of_homolysis_ev": 2.973}
{"bond": "C-Br", "radicals_formed": "[CH2]C(=O)c1cccc(SC)c1 + [Br]", "enthalpy_of_homolysis_ev": 2.709}

### CC(=O)c1ccc2cccc(CO)c2c1

{"bond": "C-H", "radicals_formed": "CC(=O)c1[c]cc2cccc(CO)c2c1 + [H]", "enthalpy_of_homolysis_ev": 4.923}
{"bond": "C-H", "radicals_formed": "CC(=O)c1ccc2[c]ccc(CO)c2c1 + [H]", "enthalpy_of_homolysis_ev": 4.915}
{"bond": "C-H", "radicals_formed": "CC(=O)c1c[c]c2cccc(CO)c2c1 + [H]", "enthalpy_of_homolysis_ev": 4.898}
{"bond": "C-H", "radicals_formed": "CC(=O)c1ccc2c[c]cc(CO)c2c1 + [H]", "enthalpy_of_homolysis_ev": 4.895}
{"bond": "C-H", "radicals_formed": "CC(=O)c1ccc2cc[c]c(CO)c2c1 + [H]", "enthalpy_of_homolysis_ev": 4.892}
{"bond": "C-H", "radicals_formed": "CC(=O)c1[c]c2c(CO)cccc2cc1 + [H]", "enthalpy_of_homolysis_ev": 4.854}
{"bond": "O-H", "radicals_formed": "CC(=O)c1ccc2cccc(C[O])c2c1 + [H]", "enthalpy_of_homolysis_ev": 4.614}
{"bond": "C-C", "radicals_formed": "CC(=O)c1ccc2ccc[c]c2c1 + [CH2]O", "enthalpy_of_homolysis_ev": 4.332}
{"bond": "C-C", "radicals_formed": "C[C]=O + OCc1cccc2cc[c]cc12", "enthalpy_of_homolysis_ev": 4.280}
{"bond": "C-H", "radicals_formed": "[CH2]C(=O)c1ccc2cccc(CO)c2c1 + [H]", "enthalpy_of_homolysis_ev": 4.186}
{"bond": "C-C", "radicals_formed": "[CH3] + O=[C]c1ccc2cccc(CO)c2c1", "enthalpy_of_homolysis_ev": 3.703}
{"bond": "C-H", "radicals_formed": "CC(=O)c1ccc2cccc([CH]O)c2c1 + [H]", "enthalpy_of_homolysis_ev": 3.589}
{"bond": "C-O", "radicals_formed": "[CH2]c1cccc2ccc(C(C)=O)cc12 + [OH]", "enthalpy_of_homolysis_ev": 3.500}

### CC(=O)Oc1ncc(-c2ccccc2)cn1

{"bond": "C-C", "radicals_formed": "CC(=O)Oc1nc[c]cn1 + [c]1ccccc1", "enthalpy_of_homolysis_ev": 5.235}
{"bond": "C-H", "radicals_formed": "CC(=O)Oc1ncc(-c2cc[c]cc2)cn1 + [H]", "enthalpy_of_homolysis_ev": 4.907}
{"bond": "C-H", "radicals_formed": "CC(=O)Oc1ncc(-c2c[c]ccc2)cn1 + [H]", "enthalpy_of_homolysis_ev": 4.898}
{"bond": "C-H", "radicals_formed": "CC(=O)Oc1ncc(-c2[c]cccc2)cn1 + [H]", "enthalpy_of_homolysis_ev": 4.891}
{"bond": "C-H", "radicals_formed": "CC(=O)Oc1n[c]c(-c2ccccc2)cn1 + [H]", "enthalpy_of_homolysis_ev": 4.651}
{"bond": "C-O", "radicals_formed": "CC([O])=O + [c]1ncc(-c2ccccc2)cn1", "enthalpy_of_homolysis_ev": 4.392}
{"bond": "C-H", "radicals_formed": "[CH2]C(=O)Oc1ncc(-c2ccccc2)cn1 + [H]", "enthalpy_of_homolysis_ev": 4.282}
{"bond": "C-C", "radicals_formed": "[CH3] + O=[C]Oc1ncc(-c2ccccc2)cn1", "enthalpy_of_homolysis_ev": 4.040}
{"bond": "C-O", "radicals_formed": "C[C]=O + [O]c1ncc(-c2ccccc2)cn1", "enthalpy_of_homolysis_ev": 3.594}

### NCC1CCN(F)CC1

{"bond": "C-H", "radicals_formed": "NCC1[CH]CN(F)CC1 + [H]", "enthalpy_of_homolysis_ev": 4.324}
{"bond": "N-H", "radicals_formed": "[NH]CC1CCN(F)CC1 + [H]", "enthalpy_of_homolysis_ev": 4.298}
{"bond": "C-H", "radicals_formed": "NC[C]1CCN(F)CC1 + [H]", "enthalpy_of_homolysis_ev": 4.187}
{"bond": "C-H", "radicals_formed": "NCC1C[CH]N(F)CC1 + [H]", "enthalpy_of_homolysis_ev": 4.119}
{"bond": "C-H", "radicals_formed": "N[CH]C1CCN(F)CC1 + [H]", "enthalpy_of_homolysis_ev": 3.960}
{"bond": "C-N", "radicals_formed": "[NH2] + [CH2]C1CCN(F)CC1", "enthalpy_of_homolysis_ev": 3.672}
{"bond": "C-C", "radicals_formed": "[CH2]N + FN1CC[CH]CC1", "enthalpy_of_homolysis_ev": 3.502}
{"bond": "F-N", "radicals_formed": "NCC1CC[N]CC1 + [F]", "enthalpy_of_homolysis_ev": 3.095}

### C#CNC(=O)NF

{"bond": "C-N", "radicals_formed": "[C]#C + [NH]C(=O)NF", "enthalpy_of_homolysis_ev": 5.335}
{"bond": "C-H", "radicals_formed": "[C]#CNC(=O)NF + [H]", "enthalpy_of_homolysis_ev": 5.330}
{"bond": "N-H", "radicals_formed": "C#CNC(=O)[N]F + [H]", "enthalpy_of_homolysis_ev": 3.969}
{"bond": "N-H", "radicals_formed": "C#C[N]C(=O)NF + [H]", "enthalpy_of_homolysis_ev": 3.965}
{"bond": "C-N", "radicals_formed": "C#CN[C]=O + [NH]F", "enthalpy_of_homolysis_ev": 3.414}
{"bond": "F-N", "radicals_formed": "C#CNC([NH])=O + [F]", "enthalpy_of_homolysis_ev": 2.933}

### C=Cc1ccc2cc(N(C)C)oc2c1

{"bond": "C-H", "radicals_formed": "C=Cc1ccc2[c]c(N(C)C)oc2c1 + [H]", "enthalpy_of_homolysis_ev": 5.228}
{"bond": "C-C", "radicals_formed": "[CH]=C + CN(C)c1cc2cc[c]cc2o1", "enthalpy_of_homolysis_ev": 5.054}
{"bond": "C-H", "radicals_formed": "C=Cc1[c]c2oc(N(C)C)cc2cc1 + [H]", "enthalpy_of_homolysis_ev": 4.963}
{"bond": "C-H", "radicals_formed": "C=Cc1c[c]c2cc(N(C)C)oc2c1 + [H]", "enthalpy_of_homolysis_ev": 4.915}
{"bond": "C-H", "radicals_formed": "C=Cc1[c]cc2cc(N(C)C)oc2c1 + [H]", "enthalpy_of_homolysis_ev": 4.879}
{"bond": "C-H", "radicals_formed": "[CH]=Cc1ccc2cc(N(C)C)oc2c1 + [H]", "enthalpy_of_homolysis_ev": 4.855}
{"bond": "C-N", "radicals_formed": "C=Cc1ccc2c[c]oc2c1 + C[N]C", "enthalpy_of_homolysis_ev": 4.617}
{"bond": "C-H", "radicals_formed": "C=[C]c1ccc2cc(N(C)C)oc2c1 + [H]", "enthalpy_of_homolysis_ev": 4.452}
{"bond": "C-H", "radicals_formed": "[CH2]N(C)c1cc2ccc(C=C)cc2o1 + [H]", "enthalpy_of_homolysis_ev": 3.984}
{"bond": "C-N", "radicals_formed": "C=Cc1ccc2cc([N]C)oc2c1 + [CH3]", "enthalpy_of_homolysis_ev": 2.663}

### NC(=O)C1CCC(=O)C(Cc2ccccc2)C1

{"bond": "C-H", "radicals_formed": "NC(=O)C1CCC(=O)C(Cc2cc[c]cc2)C1 + [H]", "enthalpy_of_homolysis_ev": 4.899}
{"bond": "N-H", "radicals_formed": "[NH]C(=O)C1CCC(=O)C(Cc2ccccc2)C1 + [H]", "enthalpy_of_homolysis_ev": 4.882}
{"bond": "C-H", "radicals_formed": "NC(=O)C1CCC(=O)C(Cc2c[c]ccc2)C1 + [H]", "enthalpy_of_homolysis_ev": 4.879}
{"bond": "C-H", "radicals_formed": "NC(=O)C1CCC(=O)C(Cc2[c]cccc2)C1 + [H]", "enthalpy_of_homolysis_ev": 4.869}
{"bond": "C-C", "radicals_formed": "[CH2]C1CC(C(N)=O)CCC1=O + [c]1ccccc1", "enthalpy_of_homolysis_ev": 4.535}
{"bond": "C-N", "radicals_formed": "[NH2] + O=[C]C1CCC(=O)C(Cc2ccccc2)C1", "enthalpy_of_homolysis_ev": 4.300}
{"bond": "C-H", "radicals_formed": "NC(=O)C1[CH]CC(=O)C(Cc2ccccc2)C1 + [H]", "enthalpy_of_homolysis_ev": 4.300}
{"bond": "C-H", "radicals_formed": "NC(=O)C1[CH]C(Cc2ccccc2)C(=O)CC1 + [H]", "enthalpy_of_homolysis_ev": 4.232}
{"bond": "C-H", "radicals_formed": "NC(=O)[C]1CCC(=O)C(Cc2ccccc2)C1 + [H]", "enthalpy_of_homolysis_ev": 4.033}
{"bond": "C-H", "radicals_formed": "NC(=O)C1C[CH]C(=O)C(Cc2ccccc2)C1 + [H]", "enthalpy_of_homolysis_ev": 3.990}
{"bond": "C-H", "radicals_formed": "NC(=O)C1CCC(=O)C([CH]c2ccccc2)C1 + [H]", "enthalpy_of_homolysis_ev": 3.890}
{"bond": "C-H", "radicals_formed": "NC(=O)C1CCC(=O)[C](Cc2ccccc2)C1 + [H]", "enthalpy_of_homolysis_ev": 3.795}
{"bond": "C-C", "radicals_formed": "N[C]=O + O=C1CC[CH]CC1Cc1ccccc1", "enthalpy_of_homolysis_ev": 3.760}
{"bond": "C-C", "radicals_formed": "NC(=O)C1C[CH]C(=O)CC1 + [CH2]c1ccccc1", "enthalpy_of_homolysis_ev": 3.140}

### O=C(O)C1CCCC([N+](=O)[O-])C1

{"bond": "O-H", "radicals_formed": "[O]C(=O)C1CCCC([N+](=O)[O-])C1 + [H]", "enthalpy_of_homolysis_ev": 4.772}
{"bond": "C-O", "radicals_formed": "O=[C]C1CCCC([N+](=O)[O-])C1 + [OH]", "enthalpy_of_homolysis_ev": 4.751}
{"bond": "C-H", "radicals_formed": "O=C(O)C1CC[CH]C([N+](=O)[O-])C1 + [H]", "enthalpy_of_homolysis_ev": 4.355}
{"bond": "C-H", "radicals_formed": "O=C(O)C1[CH]CCC([N+](=O)[O-])C1 + [H]", "enthalpy_of_homolysis_ev": 4.354}
{"bond": "C-H", "radicals_formed": "O=C(O)C1[CH]C([N+](=O)[O-])CCC1 + [H]", "enthalpy_of_homolysis_ev": 4.330}
{"bond": "C-H", "radicals_formed": "O=C(O)C1C[CH]CC([N+](=O)[O-])C1 + [H]", "enthalpy_of_homolysis_ev": 4.311}
{"bond": "C-H", "radicals_formed": "O=C(O)C1CCC[C]([N+](=O)[O-])C1 + [H]", "enthalpy_of_homolysis_ev": 4.094}
{"bond": "C-H", "radicals_formed": "O=C(O)[C]1CCCC([N+](=O)[O-])C1 + [H]", "enthalpy_of_homolysis_ev": 3.958}
{"bond": "C-C", "radicals_formed": "O=[C]O + O=[N+]([O-])C1C[CH]CCC1", "enthalpy_of_homolysis_ev": 3.948}
{"bond": "C-N", "radicals_formed": "O=C(O)C1C[CH]CCC1 + O=[N+][O-]", "enthalpy_of_homolysis_ev": 2.699}